## Conformers (computed, gas phase, atoms numbered as in the SMILES, hydrogens last, from a machine-learned potential, ±0.4 kJ/mol)

### O=S(=O)(c1nccnn1)c1ccccc1/C=N/O

conformer: shape | ΔE (kJ/mol)
- 1: O1-S2-C4-N5 -23°; O1-S2-C10-C11 129°; C14-C15-C16-N17 23°; C16-N17-O18-H26 180° | 0.0
- 2: O1-S2-C4-N5 -89°; O1-S2-C10-C11 3°; C14-C15-C16-N17 -20°; C16-N17-O18-H26 180° | 0.1
- 3: O1-S2-C4-N5 74°; O1-S2-C10-C11 0°; C14-C15-C16-N17 18°; C16-N17-O18-H26 -179° | 0.2
- 4: O1-S2-C4-N5 171°; O1-S2-C10-C11 130°; C14-C15-C16-N17 23°; C16-N17-O18-H26 -179° | 1.5
- 5: O1-S2-C4-N5 -36°; O1-S2-C10-C11 131°; C14-C15-C16-N17 155°; C16-N17-O18-H26 -173° | 5.7

### O=S(=O)(c1nccnn1)c1ccccc1/C=N\O

- 1: O1-S2-C4-N5 -25°; O1-S2-C10-C11 126°; C14-C15-C16-N17 50°; C16-N17-O18-H26 178° | 0.0
- 2: O1-S2-C4-N5 -72°; O1-S2-C10-C11 -8°; C14-C15-C16-N17 51°; C16-N17-O18-H26 180° | 1.6
- 3: O1-S2-C4-N5 88°; O1-S2-C10-C11 -150°; C14-C15-C16-N17 47°; C16-N17-O18-H26 175° | 5.4
- 4: O1-S2-C4-N5 52°; O1-S2-C10-C11 11°; C14-C15-C16-N17 -45°; C16-N17-O18-H26 -175° | 5.4

### CC(C)(C)[C@@H]1CS[C@@H]2[C@H](Br)CCC[C@]21F

- 1: C1-C2-C5-C6 -44°; S7 on C8 equatorial; Br10 on C9 axial; F15 on C14 axial; C5 on C14 equatorial | 0.0
- 2: C1-C2-C5-C6 72° | 18.6

### C[C@@H]1CCC[C@@H](NN)[C@@H]1S[C@@]1([C@@H](O)c2nnno2)CNOC1

- 1: C5-C6-N7-N8 65°; C6-N7-N8-H35 84°; C6-C9-S10-C11 -66°; C9-S10-C11-C12 46°; S10-C11-C12-O13 62°; C1 on C2 axial; N7 on C6 equatorial; S10 on C9 equatorial | 0.0
- 2: C5-C6-N7-N8 76°; C6-N7-N8-H35 -135°; C6-C9-S10-C11 139°; C9-S10-C11-C12 -74°; S10-C11-C12-O13 -50°; C1 on C2 axial; N7 on C6 equatorial; S10 on C9 equatorial; hydrogen bond N8-H···O13 2.20 Å | 4.9
- 3: C5-C6-N7-N8 -72°; C6-N7-N8-H35 -92°; C6-C9-S10-C11 163°; C9-S10-C11-C12 -50°; S10-C11-C12-O13 80°; C1 on C2 axial; N7 on C6 equatorial; S10 on C9 equatorial | 8.6
- 4: C5-C6-N7-N8 -74°; C6-N7-N8-H35 -86°; C6-C9-S10-C11 169°; C9-S10-C11-C12 -51°; S10-C11-C12-O13 -177°; hydrogen bond O13-H···O21 2.04 Å | 14.1
- 5: C5-C6-N7-N8 45°; C6-N7-N8-H35 -40°; C6-C9-S10-C11 122°; C9-S10-C11-C12 -66°; S10-C11-C12-O13 -27°; hydrogen bond N8-H···N15 2.22 Å | 17.4

### C[C@@H]1CCC[C@@H](NN)[C@H]1S[C@@]1([C@@H](O)c2nnno2)CNOC1

- 1: C5-C6-N7-N8 -70°; C6-N7-N8-H35 -83°; C6-C9-S10-C11 -103°; C9-S10-C11-C12 74°; S10-C11-C12-O13 -75°; C1 on C2 equatorial; N7 on C6 axial; S10 on C9 equatorial; hydrogen bond O13-H···N15 2.20 Å | 0.0
- 2: C5-C6-N7-N8 -176°; C6-N7-N8-H35 -90°; C6-C9-S10-C11 -178°; C9-S10-C11-C12 60°; S10-C11-C12-O13 -71°; C1 on C2 axial; N7 on C6 equatorial; S10 on C9 axial | 13.1
- 3: C5-C6-N7-N8 -176°; C6-N7-N8-H35 -167°; C6-C9-S10-C11 -135°; C9-S10-C11-C12 -66°; S10-C11-C12-O13 -174°; C1 on C2 axial; N7 on C6 equatorial; S10 on C9 axial | 13.9
- 4: C5-C6-N7-N8 -86°; C6-N7-N8-H35 77°; C6-C9-S10-C11 -54°; C9-S10-C11-C12 87°; S10-C11-C12-O13 61°; C1 on C2 equatorial; N7 on C6 axial; S10 on C9 equatorial | 15.2
- 5: C5-C6-N7-N8 -147°; C6-N7-N8-H35 -38°; C6-C9-S10-C11 -101°; C9-S10-C11-C12 -75°; S10-C11-C12-O13 -176°; C1 on C2 equatorial; N7 on C6 axial; S10 on C9 equatorial | 26.8

### C[C@@H]1CCC[C@H](NN)[C@@H]1S[C@@]1([C@@H](O)c2nnno2)CNOC1

- 1: C5-C6-N7-N8 74°; C6-N7-N8-H35 80°; C6-C9-S10-C11 109°; C9-S10-C11-C12 -82°; S10-C11-C12-O13 -178°; C1 on C2 equatorial; N7 on C6 equatorial; S10 on C9 axial; hydrogen bond N7-H···N15 2.25 Å | 0.0
- 2: C5-C6-N7-N8 52°; C6-N7-N8-H35 -157°; C6-C9-S10-C11 117°; C9-S10-C11-C12 -94°; S10-C11-C12-O13 71°; C1 on C2 equatorial; N7 on C6 equatorial; S10 on C9 axial | 3.4
- 3: C5-C6-N7-N8 164°; C6-N7-N8-H35 -79°; C6-C9-S10-C11 87°; C9-S10-C11-C12 42°; S10-C11-C12-O13 56°; C1 on C2 equatorial; N7 on C6 equatorial; S10 on C9 axial | 3.5
- 4: C5-C6-N7-N8 180°; C6-N7-N8-H35 27°; C6-C9-S10-C11 137°; C9-S10-C11-C12 119°; S10-C11-C12-O13 49°; C1 on C2 equatorial; N7 on C6 equatorial; S10 on C9 axial; hydrogen bond N8-H···O21 2.25 Å | 12.9
- 5: C5-C6-N7-N8 74°; C6-N7-N8-H35 -158°; C6-C9-S10-C11 103°; C9-S10-C11-C12 79°; S10-C11-C12-O13 -73°; C1 on C2 axial; N7 on C6 axial; S10 on C9 equatorial | 17.2